# Enthalpies of homolysis, computed (isolated molecules, 298.15 K, some bonds left out, ±0.5 kcal/mol)

## CC(=O)NC1CNC1

bond: radicals formed; enthalpy of homolysis (kcal/mol)
C-C: [CH3] (methyl radical) + O=[C]NC1CNC1; 87.9
C-N: C[C]=O (acetyl radical) + [NH]C1CNC1; 95.1
C-N: CC([NH])=O + [CH]1CNC1; 97.9
C-H: [CH2]C(=O)NC1CNC1 + [H] (hydrogen atom); 98.2
C-H: CC(=O)N[C]1CNC1 + [H] (hydrogen atom); 96.2
C-H: CC(=O)NC1[CH]NC1 + [H] (hydrogen atom); 93.2
N-H: CC(=O)NC1C[N]C1 + [H] (hydrogen atom); 93.9

## CC(=O)NC1CNCS1

C-C: [CH3] (methyl radical) + O=[C]NC1CNCS1; 88.5
C-N: C[C]=O (acetyl radical) + [NH]C1CNCS1; 94.0
C-N: CC([NH])=O + [CH]1CNCS1; 89.7
C-H: [CH2]C(=O)NC1CNCS1 + [H] (hydrogen atom); 98.4
N-H: CC(=O)[N]C1CNCS1 + [H] (hydrogen atom); 104.7
C-H: CC(=O)N[C]1CNCS1 + [H] (hydrogen atom); 92.4
C-H: CC(=O)NC1[CH]NCS1 + [H] (hydrogen atom); 96.7
N-H: CC(=O)NC1C[N]CS1 + [H] (hydrogen atom); 95.7
C-H: CC(=O)NC1CN[CH]S1 + [H] (hydrogen atom); 91.8

## CC(=O)NC1CSC1

C-C: [CH3] (methyl radical) + O=[C]NC1CSC1; 87.9
C-N: C[C]=O (acetyl radical) + [NH]C1CSC1; 95.3
C-N: CC([NH])=O + [CH]1CSC1; 96.1
C-H: [CH2]C(=O)NC1CSC1 + [H] (hydrogen atom); 98.4
C-H: CC(=O)N[C]1CSC1 + [H] (hydrogen atom); 93.9
C-H: CC(=O)NC1[CH]SC1 + [H] (hydrogen atom); 92.3